Conformers (calculated, gas phase, atoms numbered as in the SMILES, hydrogens last, machine-learned potential, ±0.4 kJ/mol)

**CC(=O)[C@H]1CC[C@@H](C(C)(C)C)C1=O**

conformer,shape,relative energy (kJ/mol)
1,C1-C2-C4-C5 168°; C6-C7-C8-C9 -167°,0.0
2,C1-C2-C4-C5 163°; C6-C7-C8-C9 -66°,8.2

**O=C(O)c1cc(O)cc([N+](=O)[O-])c1**

conformer,shape,relative energy (kJ/mol)
1,O1-C2-O3-H14 0°; O1-C2-C4-C5 0°; C5-C6-O7-H16 0°; C8-C9-N10-O11 -180°,0.0
2,O1-C2-O3-H14 0°; O1-C2-C4-C5 180°; C5-C6-O7-H16 179°; C8-C9-N10-O11 -180°,1.7
3,O1-C2-O3-H14 0°; O1-C2-C4-C5 179°; C5-C6-O7-H16 1°; C8-C9-N10-O11 -179°,2.5
4,O1-C2-O3-H14 -174°; O1-C2-C4-C5 15°; C5-C6-O7-H16 0°; C8-C9-N10-O11 180°,25.2

**C=CCOc1cccc(C=O)c1**

conformer,shape,relative energy (kJ/mol)
1,C1-C2-C3-O4 1°; C2-C3-O4-C5 -180°; C3-O4-C5-C6 -180°; C8-C9-C10-O11 -179°,0.0
2,C1-C2-C3-O4 125°; C2-C3-O4-C5 178°; C3-O4-C5-C6 -180°; C8-C9-C10-O11 180°,0.3
3,C1-C2-C3-O4 -130°; C2-C3-O4-C5 77°; C3-O4-C5-C6 -179°; C8-C9-C10-O11 179°,1.1
4,C1-C2-C3-O4 0°; C2-C3-O4-C5 -179°; C3-O4-C5-C6 0°; C8-C9-C10-O11 0°,3.8
5,C1-C2-C3-O4 0°; C2-C3-O4-C5 180°; C3-O4-C5-C6 179°; C8-C9-C10-O11 -1°,4.0

**C=C[C@@H]1C=C[C@H](Cl)C=C1**

conformer,shape,relative energy (kJ/mol)
1,C1-C2-C3-C4 -118°,0.0
2,C1-C2-C3-C4 16°,3.6

**C=Cc1cccnc1CC**

conformer,shape,relative energy (kJ/mol)
1,C1-C2-C3-C4 30°; N7-C8-C9-C10 89°,0.0
2,C1-C2-C3-C4 -32°; N7-C8-C9-C10 4°,1.8

**C=CC[C@H](C=C)C[C@H](Br)C=C**

conformer,shape,relative energy (kJ/mol)
1,C1-C2-C3-C4 -119°; C2-C3-C4-C5 -172°; C3-C4-C5-C6 117°; C3-C4-C7-C8 -175°; C4-C7-C8-Br9 -174°,0.0
2,C1-C2-C3-C4 125°; C2-C3-C4-C5 71°; C3-C4-C5-C6 -123°; C3-C4-C7-C8 -53°; C4-C7-C8-Br9 -58°,2.5
3,C1-C2-C3-C4 -117°; C2-C3-C4-C5 -60°; C3-C4-C5-C6 122°; C3-C4-C7-C8 -54°; C4-C7-C8-Br9 -56°,4.8
4,C1-C2-C3-C4 122°; C2-C3-C4-C5 -60°; C3-C4-C5-C6 126°; C3-C4-C7-C8 -55°; C4-C7-C8-Br9 -57°,5.5
5,C1-C2-C3-C4 11°; C2-C3-C4-C5 -162°; C3-C4-C5-C6 -114°; C3-C4-C7-C8 -164°; C4-C7-C8-Br9 -169°,7.7